Bond dissociation enthalpy by substituent (computed, isolated molecules, 298.15 K, from a machine-learned potential, ±3 kJ/mol):

substituent      molecule                            product                                     bond dissociation enthalpy (kJ/mol)
methylsulfonyl   CS(=O)(=O)c1c[nH]c2cc(C(N)=O)ccc12  CS(=O)(=O)c1c[nH]c2cc(C(N)=O)c[c]c12 + [H]  480
vinyl            C=Cc1c[nH]c2cc(C(N)=O)ccc12         C=Cc1c[nH]c2cc(C(N)=O)c[c]c12 + [H]         468
phenyl           NC(=O)c1ccc2c(-c3ccccc3)c[nH]c2c1   NC(=O)c1c[c]c2c(-c3ccccc3)c[nH]c2c1 + [H]   472
carboxy          NC(=O)c1ccc2c(C(=O)O)c[nH]c2c1      NC(=O)c1c[c]c2c(C(=O)O)c[nH]c2c1 + [H]      481
mercapto         NC(=O)c1ccc2c(S)c[nH]c2c1           NC(=O)c1c[c]c2c(S)c[nH]c2c1 + [H]           478
methoxycarbonyl  COC(=O)c1c[nH]c2cc(C(N)=O)ccc12     COC(=O)c1c[nH]c2cc(C(N)=O)c[c]c12 + [H]     480
hydroxy          NC(=O)c1ccc2c(O)c[nH]c2c1           NC(=O)c1c[c]c2c(O)c[nH]c2c1 + [H]           472
cyano            N#Cc1c[nH]c2cc(C(N)=O)ccc12         N#Cc1c[nH]c2cc(C(N)=O)c[c]c12 + [H]         479
hydroxymethyl    NC(=O)c1ccc2c(CO)c[nH]c2c1          NC(=O)c1c[c]c2c(CO)c[nH]c2c1 + [H]          477
methylthio       CSc1c[nH]c2cc(C(N)=O)ccc12          CSc1c[nH]c2cc(C(N)=O)c[c]c12 + [H]          477
dimethylamino    CN(C)c1c[nH]c2cc(C(N)=O)ccc12       CN(C)c1c[nH]c2cc(C(N)=O)c[c]c12 + [H]       471
aminomethyl      NCc1c[nH]c2cc(C(N)=O)ccc12          NCc1c[nH]c2cc(C(N)=O)c[c]c12 + [H]          472

substituent  molecule                        product                               bond dissociation enthalpy (kJ/mol)
acetyl       CC(=O)c1ccc(-c2ccccc2)cc1       CC(=O)c1[c]cc(-c2ccccc2)cc1 + [H]     467
isopropyl    CC(C)c1ccc(-c2ccccc2)cc1        CC(C)c1[c]cc(-c2ccccc2)cc1 + [H]      470
aminomethyl  NCc1ccc(-c2ccccc2)cc1           NCc1[c]cc(-c2ccccc2)cc1 + [H]         470
methyl       Cc1ccc(-c2ccccc2)cc1            Cc1[c]cc(-c2ccccc2)cc1 + [H]          470
chloro       Clc1ccc(-c2ccccc2)cc1           Clc1[c]cc(-c2ccccc2)cc1 + [H]         479
methoxy      COc1ccc(-c2ccccc2)cc1           COc1[c]cc(-c2ccccc2)cc1 + [H]         471
bromo        Brc1ccc(-c2ccccc2)cc1           Brc1[c]cc(-c2ccccc2)cc1 + [H]         477
oxiranyl     c1ccc(-c2ccc(C3CO3)cc2)cc1      [c]1cc(-c2ccccc2)ccc1C1CO1 + [H]      472
vinyl        C=Cc1ccc(-c2ccccc2)cc1          C=Cc1[c]cc(-c2ccccc2)cc1 + [H]        472
ethyl        CCc1ccc(-c2ccccc2)cc1           CCc1[c]cc(-c2ccccc2)cc1 + [H]         470
phenyl       c1ccc(-c2ccc(-c3ccccc3)cc2)cc1  [c]1cc(-c2ccccc2)ccc1-c1ccccc1 + [H]  470
cyano        N#Cc1ccc(-c2ccccc2)cc1          N#Cc1[c]cc(-c2ccccc2)cc1 + [H]        479